Electron affinities of radicals (calculated, isolated molecules, 298.15 K, ±2 kJ/mol)

radical                     anion                        electron affinity (kJ/mol)
[C]#CCC(=O)OCCc1ccccc1      [C-]#CCC(=O)OCCc1ccccc1      327
C#C[CH]C(=O)OCCc1ccccc1     C#C[CH-]C(=O)OCCc1ccccc1     209
CC(C)c1cccc2cc([O])[nH]c12  CC(C)c1cccc2cc([O-])[nH]c12  197
CC(C)c1cccc2c1[N]C(O)=C2    CC(C)c1cccc2cc(O)[n-]c12     233